Calculated conformers of Fc1ccc(/C=C\C=C\c2ccc(Cl)cc2)cc1 (gas phase, atoms numbered as in the SMILES, hydrogens last, ±0.004 eV):

conformer	shape	energy above the lowest (eV)
1	C4-C5-C6-C7 -40°; C6-C7-C8-C9 174°; C8-C9-C10-C11 -10°	0.000
2	C4-C5-C6-C7 -141°; C6-C7-C8-C9 -177°; C8-C9-C10-C11 -6°	0.001
3	C4-C5-C6-C7 -41°; C6-C7-C8-C9 -38°; C8-C9-C10-C11 177°	0.177
4	C4-C5-C6-C7 137°; C6-C7-C8-C9 -36°; C8-C9-C10-C11 -173°	0.178
5	C4-C5-C6-C7 -41°; C6-C7-C8-C9 -37°; C8-C9-C10-C11 -172°	0.178